**Computed enthalpies of homolysis (isolated molecules, 298.15 K, machine-learned potential, ±0.5 kcal/mol)**

**C=NC(=O)CSC**

{"bond": "C-N", "radicals_formed": "C=[N] + CSC[C]=O", "enthalpy_of_homolysis_kcal_per_mol": 74.4}
{"bond": "C-C", "radicals_formed": "C=N[C]=O + [CH2]SC", "enthalpy_of_homolysis_kcal_per_mol": 62.8}
{"bond": "C-S", "radicals_formed": "[CH2]C(=O)N=C + C[S]", "enthalpy_of_homolysis_kcal_per_mol": 68.0}
{"bond": "C-S", "radicals_formed": "C=NC(=O)C[S] + [CH3]", "enthalpy_of_homolysis_kcal_per_mol": 75.4}
{"bond": "C-H", "radicals_formed": "[CH]=NC(=O)CSC + [H]", "enthalpy_of_homolysis_kcal_per_mol": 98.6}
{"bond": "C-H", "radicals_formed": "C=NC(=O)[CH]SC + [H]", "enthalpy_of_homolysis_kcal_per_mol": 84.3}
{"bond": "C-H", "radicals_formed": "[CH2]SCC(=O)N=C + [H]", "enthalpy_of_homolysis_kcal_per_mol": 94.5}

**C=NC(=O)C[N+](=O)[O-]**

{"bond": "C-N", "radicals_formed": "C=[N] + O=[C]C[N+](=O)[O-]", "enthalpy_of_homolysis_kcal_per_mol": 75.1}
{"bond": "C-C", "radicals_formed": "C=N[C]=O + [CH2][N+](=O)[O-]", "enthalpy_of_homolysis_kcal_per_mol": 65.9}
{"bond": "C-H", "radicals_formed": "[CH]=NC(=O)C[N+](=O)[O-] + [H]", "enthalpy_of_homolysis_kcal_per_mol": 100.0}
{"bond": "C-H", "radicals_formed": "C=NC(=O)[CH][N+](=O)[O-] + [H]", "enthalpy_of_homolysis_kcal_per_mol": 98.6}
{"bond": "C-N", "radicals_formed": "[CH2]C(=O)N=C + O=[N+][O-]", "enthalpy_of_homolysis_kcal_per_mol": 51.3}

**C=NC(=O)C[Si](C)(C)C**

{"bond": "C-N", "radicals_formed": "C=[N] + C[Si](C)(C)C[C]=O", "enthalpy_of_homolysis_kcal_per_mol": 73.7}
{"bond": "C-C", "radicals_formed": "C=N[C]=O + [CH2][Si](C)(C)C", "enthalpy_of_homolysis_kcal_per_mol": 71.7}
{"bond": "C-Si", "radicals_formed": "[CH2]C(=O)N=C + C[Si](C)C", "enthalpy_of_homolysis_kcal_per_mol": 89.2}
{"bond": "C-Si", "radicals_formed": "C=NC(=O)C[Si](C)C + [CH3]", "enthalpy_of_homolysis_kcal_per_mol": 94.0}
{"bond": "C-H", "radicals_formed": "[CH]=NC(=O)C[Si](C)(C)C + [H]", "enthalpy_of_homolysis_kcal_per_mol": 98.1}
{"bond": "C-H", "radicals_formed": "C=NC(=O)[CH][Si](C)(C)C + [H]", "enthalpy_of_homolysis_kcal_per_mol": 95.7}
{"bond": "C-H", "radicals_formed": "[CH2][Si](C)(C)CC(=O)N=C + [H]", "enthalpy_of_homolysis_kcal_per_mol": 101.3}

**C=NC(=O)Cc1ccc(C(F)(F)F)cc1**

{"bond": "C-N", "radicals_formed": "C=[N] + O=[C]Cc1ccc(C(F)(F)F)cc1", "enthalpy_of_homolysis_kcal_per_mol": 74.5}
{"bond": "C-C", "radicals_formed": "C=N[C]=O + [CH2]c1ccc(C(F)(F)F)cc1", "enthalpy_of_homolysis_kcal_per_mol": 57.7}
{"bond": "C-C", "radicals_formed": "[CH2]C(=O)N=C + FC(F)(F)c1cc[c]cc1", "enthalpy_of_homolysis_kcal_per_mol": 97.7}
{"bond": "C-C", "radicals_formed": "C=NC(=O)Cc1cc[c]cc1 + F[C](F)F", "enthalpy_of_homolysis_kcal_per_mol": 110.5}
{"bond": "C-F", "radicals_formed": "C=NC(=O)Cc1ccc([C](F)F)cc1 + [F]", "enthalpy_of_homolysis_kcal_per_mol": 119.1}
{"bond": "C-H", "radicals_formed": "[CH]=NC(=O)Cc1ccc(C(F)(F)F)cc1 + [H]", "enthalpy_of_homolysis_kcal_per_mol": 98.5}
{"bond": "C-H", "radicals_formed": "C=NC(=O)[CH]c1ccc(C(F)(F)F)cc1 + [H]", "enthalpy_of_homolysis_kcal_per_mol": 84.3}
{"bond": "C-H", "radicals_formed": "C=NC(=O)Cc1[c]cc(C(F)(F)F)cc1 + [H]", "enthalpy_of_homolysis_kcal_per_mol": 113.7}
{"bond": "C-H", "radicals_formed": "C=NC(=O)Cc1c[c]c(C(F)(F)F)cc1 + [H]", "enthalpy_of_homolysis_kcal_per_mol": 114.2}

**C=NC(=O)Cc1ccc(C)cc1**

{"bond": "C-N", "radicals_formed": "C=[N] + Cc1ccc(C[C]=O)cc1", "enthalpy_of_homolysis_kcal_per_mol": 74.5}
{"bond": "C-C", "radicals_formed": "C=N[C]=O + [CH2]c1ccc(C)cc1", "enthalpy_of_homolysis_kcal_per_mol": 58.1}
{"bond": "C-C", "radicals_formed": "[CH2]C(=O)N=C + Cc1cc[c]cc1", "enthalpy_of_homolysis_kcal_per_mol": 98.0}
{"bond": "C-C", "radicals_formed": "C=NC(=O)Cc1cc[c]cc1 + [CH3]", "enthalpy_of_homolysis_kcal_per_mol": 103.6}
{"bond": "C-H", "radicals_formed": "[CH]=NC(=O)Cc1ccc(C)cc1 + [H]", "enthalpy_of_homolysis_kcal_per_mol": 98.4}
{"bond": "C-H", "radicals_formed": "C=NC(=O)[CH]c1ccc(C)cc1 + [H]", "enthalpy_of_homolysis_kcal_per_mol": 83.2}
{"bond": "C-H", "radicals_formed": "C=NC(=O)Cc1[c]cc(C)cc1 + [H]", "enthalpy_of_homolysis_kcal_per_mol": 112.8}
{"bond": "C-H", "radicals_formed": "C=NC(=O)Cc1c[c]c(C)cc1 + [H]", "enthalpy_of_homolysis_kcal_per_mol": 112.5}
{"bond": "C-H", "radicals_formed": "[CH2]c1ccc(CC(=O)N=C)cc1 + [H]", "enthalpy_of_homolysis_kcal_per_mol": 89.4}

**C=NC(=O)Cc1ccc(F)cc1**

{"bond": "C-N", "radicals_formed": "C=[N] + O=[C]Cc1ccc(F)cc1", "enthalpy_of_homolysis_kcal_per_mol": 74.5}
{"bond": "C-C", "radicals_formed": "C=N[C]=O + [CH2]c1ccc(F)cc1", "enthalpy_of_homolysis_kcal_per_mol": 58.1}
{"bond": "C-C", "radicals_formed": "[CH2]C(=O)N=C + Fc1cc[c]cc1", "enthalpy_of_homolysis_kcal_per_mol": 98.2}
{"bond": "C-F", "radicals_formed": "C=NC(=O)Cc1cc[c]cc1 + [F]", "enthalpy_of_homolysis_kcal_per_mol": 126.5}
{"bond": "C-H", "radicals_formed": "[CH]=NC(=O)Cc1ccc(F)cc1 + [H]", "enthalpy_of_homolysis_kcal_per_mol": 99.0}
{"bond": "C-H", "radicals_formed": "C=NC(=O)[CH]c1ccc(F)cc1 + [H]", "enthalpy_of_homolysis_kcal_per_mol": 83.3}
{"bond": "C-H", "radicals_formed": "C=NC(=O)Cc1[c]cc(F)cc1 + [H]", "enthalpy_of_homolysis_kcal_per_mol": 113.3}
{"bond": "C-H", "radicals_formed": "C=NC(=O)Cc1c[c]c(F)cc1 + [H]", "enthalpy_of_homolysis_kcal_per_mol": 115.3}